# Conformers (calculated, gas phase, atoms numbered as in the SMILES, hydrogens last, machine-learned potential, ±0.4 kJ/mol)

## F[C@@H]1C[C@@H]2C[C@H](SC3CCCC3)[C@H](Br)[C@H]2C1

conformer,shape,energy above the lowest (kJ/mol)
1,C5-C6-S7-C8 156°; C6-S7-C8-C9 177°,0.0
2,C5-C6-S7-C8 156°; C6-S7-C8-C9 -70°,0.1
3,C5-C6-S7-C8 -57°; C6-S7-C8-C9 92°,4.4
4,C5-C6-S7-C8 58°; C6-S7-C8-C9 178°,4.6
5,C5-C6-S7-C8 -57°; C6-S7-C8-C9 -141°,5.8

## CC(=O)[C@@H](S)C(=O)N(C)c1snnc1[N+](=O)[O-]

conformer,shape,energy above the lowest (kJ/mol)
1,C1-C2-C4-S5 44°; C2-C4-S5-H22 78°; C2-C4-C6-O7 -87°; C4-C6-N8-C9 -16°; C6-N8-C10-S11 16°,0.0
2,C1-C2-C4-S5 169°; C2-C4-S5-H22 26°; C2-C4-C6-O7 -28°; C4-C6-N8-C9 12°; C6-N8-C10-S11 -16°,0.3
3,C1-C2-C4-S5 -61°; C2-C4-S5-H22 80°; C2-C4-C6-O7 -41°; C4-C6-N8-C9 14°; C6-N8-C10-S11 -16°,3.5
4,C1-C2-C4-S5 167°; C2-C4-S5-H22 26°; C2-C4-C6-O7 -22°; C4-C6-N8-C9 168°; C6-N8-C10-S11 105°,7.4
5,C1-C2-C4-S5 -41°; C2-C4-S5-H22 87°; C2-C4-C6-O7 -23°; C4-C6-N8-C9 -16°; C6-N8-C10-S11 134°,10.4